Bonds broken and formed (calculated, isolated molecules, 298.15 K, bond dissociation enthalpies in kJ/mol, machine-learned potential, ±2 kJ/mol)

CC(=CC(F)F)C(F)F + C -> CC(F)F + C=C(C)C(F)F
Broken: C-C in CC(=CC(F)F)C(F)F 435.2, C-H in C 438.0
Formed: C-C in CC(F)F 406.2, C-H in C=C(C)C(F)F 471.2
ΔH = 873.2 - 877.4 = -4.2 kJ/mol